# Conformers, calculated (gas phase, atoms numbered as in the SMILES, hydrogens last, ±0.1 kcal/mol)

## N#CC[N@]1C[C@@H]1S

| conformer | shape | relative energy (kcal/mol) |
| --- | --- | --- |
| 1 | C2-C3-N4-C5 151°; C5-C6-S7-H13 -153° | 0.00 |
| 2 | C2-C3-N4-C5 -83°; C5-C6-S7-H13 -158° | 0.79 |
| 3 | C2-C3-N4-C5 9°; C5-C6-S7-H13 -4° | 1.88 |
| 4 | C2-C3-N4-C5 -79°; C5-C6-S7-H13 14° | 2.52 |
| 5 | C2-C3-N4-C5 155°; C5-C6-S7-H13 29° | 2.67 |

## NS(=O)(=O)[C@H]1C[C@@](Cl)(C(F)F)[C@H](C(=O)O)CS1

| conformer | shape | relative energy (kcal/mol) |
| --- | --- | --- |
| 1 | H18-N1-S2-O3 140°; N1-S2-C5-C6 -58°; C6-C7-C9-F10 67°; C7-C12-C13-O14 -112°; C12-C13-O15-H25 179°; S2 on C5 equatorial; Cl8 on C7 axial; C9 on C7 equatorial; C13 on C12 equatorial | 0.00 |
| 2 | H18-N1-S2-O3 127°; N1-S2-C5-C6 67°; C6-C7-C9-F10 71°; C7-C12-C13-O14 3°; C12-C13-O15-H25 -178°; S2 on C5 equatorial; Cl8 on C7 axial; C9 on C7 equatorial; C13 on C12 equatorial | 0.31 |
| 3 | H18-N1-S2-O3 -145°; N1-S2-C5-C6 177°; C6-C7-C9-F10 62°; C7-C12-C13-O14 -122°; C12-C13-O15-H25 -179° | 0.71 |
| 4 | H18-N1-S2-O3 -144°; N1-S2-C5-C6 177°; C6-C7-C9-F10 61°; C7-C12-C13-O14 63°; C12-C13-O15-H25 179° | 1.46 |
| 5 | H18-N1-S2-O3 145°; N1-S2-C5-C6 -70°; C6-C7-C9-F10 62°; C7-C12-C13-O14 -122°; C12-C13-O15-H25 -179° | 1.49 |